## Computed conformers (gas phase, atoms numbered as in the SMILES, hydrogens last, machine-learned potential, ±0.1 kcal/mol)

### C1C[C@H]2SCC[C@@H]3NNC[C@]23C1

conformer: shape, energy above the lowest (kcal/mol)
- 1: differs in other angles, 0.00
- 2: C2 on C3 axial; N8 on C7 equatorial; C10 on C11 axial; C12 on C11 equatorial, 0.45
- 3: differs in other angles, 2.50
- 4: differs in other angles, 2.72
- 5: differs in other angles, 3.73

### C1C[C@H]2SCC[C@@H]3NNC[C@@]23C1

- 1: differs in other angles, 0.00
- 2: differs in other angles, 4.22
- 3: differs in other angles, 5.20

### N#Cc1ccc(/C=C/[C@H]2C[C@H]2C2CCC2)cc1

- 1: C5-C6-C7-C8 -166°; C7-C8-C9-C10 150°; C10-C11-C12-C13 155°, 0.00
- 2: C5-C6-C7-C8 6°; C7-C8-C9-C10 151°; C10-C11-C12-C13 -86°, 0.78
- 3: C5-C6-C7-C8 10°; C7-C8-C9-C10 149°; C10-C11-C12-C13 -102°, 0.93
- 4: C5-C6-C7-C8 -162°; C7-C8-C9-C10 17°; C10-C11-C12-C13 -100°, 1.78
- 5: C5-C6-C7-C8 -179°; C7-C8-C9-C10 12°; C10-C11-C12-C13 -98°, 1.87

### N#Cc1ccc(/C=C\[C@H]2C[C@H]2C2CCC2)cc1

- 1: C5-C6-C7-C8 -146°; C7-C8-C9-C10 169°; C10-C11-C12-C13 158°, 0.00
- 2: C5-C6-C7-C8 -151°; C7-C8-C9-C10 171°; C10-C11-C12-C13 -102°, 1.08
- 3: C5-C6-C7-C8 -148°; C7-C8-C9-C10 170°; C10-C11-C12-C13 -85°, 1.14
- 4: C5-C6-C7-C8 -147°; C7-C8-C9-C10 46°; C10-C11-C12-C13 164°, 1.51
- 5: C5-C6-C7-C8 28°; C7-C8-C9-C10 176°; C10-C11-C12-C13 27°, 2.11

### N#Cc1ccc(/C=C\[C@H]2C[C@@H]2C2CCC2)cc1

- 1: C5-C6-C7-C8 -145°; C7-C8-C9-C10 165°; C10-C11-C12-C13 -159°, 0.00
- 2: C5-C6-C7-C8 37°; C7-C8-C9-C10 165°; C10-C11-C12-C13 -38°, 0.55
- 3: C5-C6-C7-C8 -143°; C7-C8-C9-C10 160°; C10-C11-C12-C13 96°, 0.95
- 4: C5-C6-C7-C8 -33°; C7-C8-C9-C10 -119°; C10-C11-C12-C13 -173°, 1.75
- 5: C5-C6-C7-C8 33°; C7-C8-C9-C10 45°; C10-C11-C12-C13 91°, 2.18

### CC[C@H](N[C@H]1CO1)C(=O)O

- 1: C1-C2-C3-N4 61°; C2-C3-N4-C5 54°; C3-N4-C5-C6 -153°; C2-C3-C8-O9 105°; C3-C8-O10-H21 177°, 0.00
- 2: C1-C2-C3-N4 -70°; C2-C3-N4-C5 148°; C3-N4-C5-C6 -148°; C2-C3-C8-O9 -73°; C3-C8-O10-H21 3°; hydrogen bond O10-H···N4 1.95 Å, 0.88
- 3: C1-C2-C3-N4 -179°; C2-C3-N4-C5 155°; C3-N4-C5-C6 -146°; C2-C3-C8-O9 -84°; C3-C8-O10-H21 6°; hydrogen bond O10-H···N4 1.98 Å, 1.02
- 4: C1-C2-C3-N4 -170°; C2-C3-N4-C5 -37°; C3-N4-C5-C6 -139°; C2-C3-C8-O9 -91°; C3-C8-O10-H21 1°; hydrogen bond O10-H···O7 1.76 Å, 1.68
- 5: C1-C2-C3-N4 -67°; C2-C3-N4-C5 169°; C3-N4-C5-C6 -143°; C2-C3-C8-O9 115°; C3-C8-O10-H21 180°, 1.89